Enthalpies of isomers (calculated, isolated molecules, 298.15 K):

C6H10ClNO3 (±0.5 kcal/mol)

| isomer | enthalpy above the lowest of these (kcal/mol) |
| --- | --- |
| CC(=O)CN[C@@H](CCl)C(=O)O | 0.0 |
| COC(=O)N1CCO[C@@H](Cl)C1 | 6.7 |
| CC(=O)ON1CCO[C@@H](Cl)C1 | 42.9 |

C14H17NO (±0.3 kcal/mol)

| isomer | enthalpy above the lowest of these (kcal/mol) |
| --- | --- |
| CN(C)[C@H]1C=C[C@@H](Oc2ccccc2)C=C1 | 0.0 |
| CN(C)[C@H]1C=C[C@H](Oc2ccccc2)C=C1 | 0.1 |

C16H13NS (±0.8 kcal/mol)

| isomer | enthalpy above the lowest of these (kcal/mol) |
| --- | --- |
| Cc1ccc(CC(=S)c2ccc(C#N)cc2)cc1 | 0.0 |
| N#Cc1ccc([C@@H]2CCC=C2c2cccs2)cc1 | 1.4 |
| N#Cc1ccc(/C=C(/c2cccs2)C2CC2)cc1 | 25.1 |

C11H20N2O3S (±0.3 kcal/mol)

| isomer | enthalpy above the lowest of these (kcal/mol) |
| --- | --- |
| CS[C@@H]1C[C@H]2OCC[C@@H](/C=N\O)C[C@]2(O)CN1 | 0.0 |
| CS[C@@H]1C[C@@H]2OCC[C@@H](/C=N\O)C[C@@]2(O)CN1 | 1.0 |
| CS[C@@H]1C[C@H]2OCC[C@@H](/C=N\O)C[C@@]2(O)CN1 | 1.9 |
| CS[C@@H]1C[C@@H]2OCC[C@H](/C=N/O)C[C@]2(O)CN1 | 2.8 |

C10H9NO3 (±0.2 kcal/mol)

| isomer | enthalpy above the lowest of these (kcal/mol) |
| --- | --- |
| C=C(/C=C/[N+](=O)[O-])Oc1ccccc1 | 0.0 |
| C=C(/C=C\[N+](=O)[O-])Oc1ccccc1 | 6.9 |

C4H11NO3Si (±0.4 kcal/mol)

| isomer | enthalpy above the lowest of these (kcal/mol) |
| --- | --- |
| CC(=O)O[SiH2]OCCN | 0.0 |
| COCCO[SiH2]C(N)=O | 43.9 |
| N[C@@](O)([SiH3])CCC(=O)O | 51.7 |
| CO[C@@](O)(C[SiH3])C(N)=O | 55.2 |
| COC(=O)[C@@](N)(O)C[SiH3] | 57.7 |
| CC(=O)OC[C@@](N)(O)[SiH3] | 60.1 |